## Computed conformers (gas phase, atoms numbered as in the SMILES, hydrogens last, from a machine-learned potential, ±0.4 kJ/mol)

### CC(=O)ON1CC[C@@H](c2ccccc2)C1

conformer	shape	energy above the lowest (kJ/mol)
1	C1-C2-O4-N5 178°; C2-O4-N5-C6 -162°; C7-C8-C9-C10 76°	0.0
2	C1-C2-O4-N5 0°; C2-O4-N5-C6 125°; C7-C8-C9-C10 63°	6.3
3	C1-C2-O4-N5 0°; C2-O4-N5-C6 -126°; C7-C8-C9-C10 54°	7.0
4	C1-C2-O4-N5 -180°; C2-O4-N5-C6 -123°; C7-C8-C9-C10 54°	7.1
5	C1-C2-O4-N5 180°; C2-O4-N5-C6 124°; C7-C8-C9-C10 52°	7.3

### CC(C)(C)[C@@H]1CCN(C(N)=O)C1

conformer	shape	energy above the lowest (kJ/mol)
1	C1-C2-C5-C6 -63°; C7-N8-C9-N10 175°; N8-C9-N10-H27 30°	0.0
2	C1-C2-C5-C6 58°; C7-N8-C9-N10 7°; N8-C9-N10-H27 166°	0.2
3	C1-C2-C5-C6 55°; C7-N8-C9-N10 -170°; N8-C9-N10-H27 -165°	0.6
4	C1-C2-C5-C6 -62°; C7-N8-C9-N10 -9°; N8-C9-N10-H27 -166°	5.9

### CC(C)(C)[C@@H]1CCN(C2CC2)C1

conformer	shape	energy above the lowest (kJ/mol)
1	C1-C2-C5-C6 -56°; C7-N8-C9-C10 -85°	0.0
2	C1-C2-C5-C6 57°; C7-N8-C9-C10 156°	0.8
3	C1-C2-C5-C6 -62°; C7-N8-C9-C10 157°	1.2

### CC(C)(C)[C@@H]1CCN(C=O)C1

conformer	shape	energy above the lowest (kJ/mol)
1	C1-C2-C5-C6 55°; C7-N8-C9-O10 -176°	0.0
2	C1-C2-C5-C6 59°; C7-N8-C9-O10 7°	6.7